Calculated conformers (isolated molecules, atoms numbered as in the SMILES, hydrogens last, from a machine-learned potential, ±0.1 kcal/mol):

**C=CCCC(O)(O)c1ccc(C#N)cc1**

| conformer | shape | energy above the lowest (kcal/mol) |
| --- | --- | --- |
| 1 | C1-C2-C3-C4 120°; C2-C3-C4-C5 -68°; C3-C4-C5-O6 -54°; C4-C5-O6-H23 178°; C4-C5-O7-H24 -52° | 0.00 |
| 2 | C1-C2-C3-C4 -119°; C2-C3-C4-C5 -176°; C3-C4-C5-O6 61°; C4-C5-O6-H23 57°; C4-C5-O7-H24 178° | 1.25 |
| 3 | C1-C2-C3-C4 2°; C2-C3-C4-C5 178°; C3-C4-C5-O6 -59°; C4-C5-O6-H23 -174°; C4-C5-O7-H24 52° | 1.68 |
| 4 | C1-C2-C3-C4 117°; C2-C3-C4-C5 -179°; C3-C4-C5-O6 60°; C4-C5-O6-H23 178°; C4-C5-O7-H24 58° | 1.75 |

**C=C(C)CC=C=CCC(=O)O**

| conformer | shape | energy above the lowest (kcal/mol) |
| --- | --- | --- |
| 1 | C1-C2-C4-C5 -113°; C2-C4-C5-C6 -114°; C6-C7-C8-C9 -128°; C7-C8-C9-O10 -8°; C8-C9-O11-H23 179° | 0.00 |
| 2 | C1-C2-C4-C5 -9°; C2-C4-C5-C6 117°; C6-C7-C8-C9 131°; C7-C8-C9-O10 13°; C8-C9-O11-H23 -178° | 0.07 |
| 3 | C1-C2-C4-C5 114°; C2-C4-C5-C6 108°; C6-C7-C8-C9 107°; C7-C8-C9-O10 -111°; C8-C9-O11-H23 -178° | 0.12 |
| 4 | C1-C2-C4-C5 -9°; C2-C4-C5-C6 115°; C6-C7-C8-C9 132°; C7-C8-C9-O10 12°; C8-C9-O11-H23 -178° | 0.26 |
| 5 | C1-C2-C4-C5 -108°; C2-C4-C5-C6 8°; C6-C7-C8-C9 129°; C7-C8-C9-O10 17°; C8-C9-O11-H23 -178° | 0.38 |

**COC(=O)NC(=O)N1C[C@@H](C)CC[C@H]1S(=O)(=O)c1ccsc1**

| conformer | shape | energy above the lowest (kcal/mol) |
| --- | --- | --- |
| 1 | C1-O2-C3-O4 1°; O2-C3-N5-C6 -20°; C3-N5-C6-O7 -113°; N5-C6-N8-C9 8°; C13-C14-S15-O16 64° | 0.00 |
| 2 | C1-O2-C3-O4 5°; O2-C3-N5-C6 34°; C3-N5-C6-O7 12°; N5-C6-N8-C9 -172°; C13-C14-S15-O16 -63° | 0.58 |
| 3 | C1-O2-C3-O4 4°; O2-C3-N5-C6 29°; C3-N5-C6-O7 18°; N5-C6-N8-C9 -164°; C13-C14-S15-O16 56°; hydrogen bond N5-H···O17 2.02 Å | 0.92 |
| 4 | C1-O2-C3-O4 0°; O2-C3-N5-C6 -11°; C3-N5-C6-O7 -21°; N5-C6-N8-C9 169°; C13-C14-S15-O16 -60° | 1.05 |
| 5 | C1-O2-C3-O4 -1°; O2-C3-N5-C6 160°; C3-N5-C6-O7 -10°; N5-C6-N8-C9 3°; C13-C14-S15-O16 8° | 1.92 |

**CP(C)[C@@H]1[C@@H](C(C)(C)C)CCN[C@@]2(CN)C[C@@H]12**

| conformer | shape | energy above the lowest (kcal/mol) |
| --- | --- | --- |
| 1 | C1-P2-C4-C5 176°; C4-C5-C6-C7 57°; N12-C13-C14-N15 62°; C13-C14-N15-H42 53° | 0.00 |
| 2 | C1-P2-C4-C5 176°; C4-C5-C6-C7 179°; N12-C13-C14-N15 58°; C13-C14-N15-H42 -75° | 0.94 |
| 3 | C1-P2-C4-C5 176°; C4-C5-C6-C7 -66°; N12-C13-C14-N15 -173°; C13-C14-N15-H42 -160° | 1.65 |
| 4 | C1-P2-C4-C5 -166°; C4-C5-C6-C7 -180°; N12-C13-C14-N15 63°; C13-C14-N15-H42 51° | 2.00 |
| 5 | C1-P2-C4-C5 176°; C4-C5-C6-C7 57°; N12-C13-C14-N15 -80°; C13-C14-N15-H42 -169° | 2.60 |